## Vibrations of COCCOC(=O)OCCCO, C7H14O5 (calculated, gas phase, harmonic)

Harmonic vibrations (cm^-1): 22, 33, 60, 67, 90, 98, 133, 173, 198, 228, 261, 285, 300, 322, 377, 460, 480, 518, 539, 752, 806, 829, 872, 904, 909, 928, 992, 1049, 1071, 1077, 1120, 1136, 1145, 1162, 1185, 1192, 1234, 1239, 1258, 1273, 1304, 1312, 1317, 1382, 1399, 1408, 1436, 1450, 1456, 1472, 1484, 1501, 1505, 1507, 1516, 1522, 1526, 1807, 2985, 2993, 2997, 3027, 3045, 3054, 3063, 3075, 3098, 3100, 3123, 3134, 3147, 3823
Zero-point energy: 5.997 eV
Entropy at 298.15 K (vibrations below 60 cm^-1 counted as 60): 498.7 J/(mol K)
Rotational constants (GHz): 1.522, 0.382, 0.317